# Conformers (calculated, gas phase, atoms numbered as in the SMILES, hydrogens last, from a machine-learned potential, ±0.1 kcal/mol)

## CC(=O)NC/C=N/CC(F)(F)F

conformer  shape                                                                                       relative energy (kcal/mol)
1          C1-C2-N4-C5 179°; C2-N4-C5-C6 179°; N4-C5-C6-N7 -1°; C6-N7-C8-C9 -123°; N7-C8-C9-F10 -179°  0.00
2          C1-C2-N4-C5 -176°; C2-N4-C5-C6 175°; N4-C5-C6-N7 1°; C6-N7-C8-C9 124°; N7-C8-C9-F10 60°     0.07
3          C1-C2-N4-C5 -180°; C2-N4-C5-C6 180°; N4-C5-C6-N7 0°; C6-N7-C8-C9 -180°; N7-C8-C9-F10 -180°  1.29
4          C1-C2-N4-C5 175°; C2-N4-C5-C6 -79°; N4-C5-C6-N7 -126°; C6-N7-C8-C9 -123°; N7-C8-C9-F10 60°  1.85
5          C1-C2-N4-C5 179°; C2-N4-C5-C6 80°; N4-C5-C6-N7 125°; C6-N7-C8-C9 -122°; N7-C8-C9-F10 61°    2.21

## CC(=O)NC/C=N/CC(N)=O

conformer  shape                                                                                                                       relative energy (kcal/mol)
1          C1-C2-N4-C5 179°; C2-N4-C5-C6 176°; N4-C5-C6-N7 -3°; C6-N7-C8-C9 127°; N7-C8-C9-N10 8°                                      0.00
2          C1-C2-N4-C5 175°; C2-N4-C5-C6 64°; N4-C5-C6-N7 -132°; C6-N7-C8-C9 -106°; N7-C8-C9-N10 19°; hydrogen bond N10-H···O3 2.09 Å  0.31
3          C1-C2-N4-C5 177°; C2-N4-C5-C6 -82°; N4-C5-C6-N7 -126°; C6-N7-C8-C9 -135°; N7-C8-C9-N10 -18°                                 1.42
4          C1-C2-N4-C5 -176°; C2-N4-C5-C6 83°; N4-C5-C6-N7 127°; C6-N7-C8-C9 136°; N7-C8-C9-N10 13°                                    1.45
5          C1-C2-N4-C5 179°; C2-N4-C5-C6 -83°; N4-C5-C6-N7 -122°; C6-N7-C8-C9 136°; N7-C8-C9-N10 14°                                   1.50

## CC(=O)NC/C=N\CC(N)=O

conformer  shape                                                                                                                        relative energy (kcal/mol)
1          C1-C2-N4-C5 176°; C2-N4-C5-C6 -61°; N4-C5-C6-N7 -59°; C6-N7-C8-C9 93°; N7-C8-C9-N10 31°                                      0.00
2          C1-C2-N4-C5 -178°; C2-N4-C5-C6 -74°; N4-C5-C6-N7 -177°; C6-N7-C8-C9 176°; N7-C8-C9-N10 3°                                    1.22
3          C1-C2-N4-C5 179°; C2-N4-C5-C6 -73°; N4-C5-C6-N7 -177°; C6-N7-C8-C9 178°; N7-C8-C9-N10 2°                                     1.22
4          C1-C2-N4-C5 -179°; C2-N4-C5-C6 129°; N4-C5-C6-N7 77°; C6-N7-C8-C9 -102°; N7-C8-C9-N10 -96°; hydrogen bond N4-H···O11 1.94 Å  1.31
5          C1-C2-N4-C5 -176°; C2-N4-C5-C6 98°; N4-C5-C6-N7 105°; C6-N7-C8-C9 -84°; N7-C8-C9-N10 -125°; hydrogen bond N4-H···O11 2.11 Å  1.33

## CC(=O)NC/C=N/CC1CC1

conformer  shape                                                                                      relative energy (kcal/mol)
1          C1-C2-N4-C5 179°; C2-N4-C5-C6 -179°; N4-C5-C6-N7 0°; C6-N7-C8-C9 117°; N7-C8-C9-C10 -153°  0.00
2          C1-C2-N4-C5 -178°; C2-N4-C5-C6 176°; N4-C5-C6-N7 1°; C6-N7-C8-C9 120°; N7-C8-C9-C10 80°    0.28
3          C1-C2-N4-C5 179°; C2-N4-C5-C6 -179°; N4-C5-C6-N7 2°; C6-N7-C8-C9 128°; N7-C8-C9-C10 -33°   0.62
4          C1-C2-N4-C5 -177°; C2-N4-C5-C6 173°; N4-C5-C6-N7 0°; C6-N7-C8-C9 124°; N7-C8-C9-C10 -36°   0.62
5          C1-C2-N4-C5 -164°; C2-N4-C5-C6 92°; N4-C5-C6-N7 7°; C6-N7-C8-C9 123°; N7-C8-C9-C10 -35°    1.94

## CC(=O)NC/C=N\CC1CC1

conformer  shape                                                                                       relative energy (kcal/mol)
1          C1-C2-N4-C5 -176°; C2-N4-C5-C6 81°; N4-C5-C6-N7 -119°; C6-N7-C8-C9 143°; N7-C8-C9-C10 -86°  0.00
2          C1-C2-N4-C5 175°; C2-N4-C5-C6 -83°; N4-C5-C6-N7 117°; C6-N7-C8-C9 103°; N7-C8-C9-C10 -89°   0.88
3          C1-C2-N4-C5 -174°; C2-N4-C5-C6 105°; N4-C5-C6-N7 112°; C6-N7-C8-C9 -99°; N7-C8-C9-C10 93°   0.91

## CC(=O)NC/C=N/CCl

conformer  shape                                                                      relative energy (kcal/mol)
1          C1-C2-N4-C5 -179°; C2-N4-C5-C6 -179°; N4-C5-C6-N7 0°; C6-N7-C8-Cl9 116°    0.00
2          C1-C2-N4-C5 -180°; C2-N4-C5-C6 178°; N4-C5-C6-N7 0°; C6-N7-C8-Cl9 -116°    0.26
3          C1-C2-N4-C5 175°; C2-N4-C5-C6 -81°; N4-C5-C6-N7 -123°; C6-N7-C8-Cl9 -116°  1.88
4          C1-C2-N4-C5 -180°; C2-N4-C5-C6 179°; N4-C5-C6-N7 0°; C6-N7-C8-Cl9 -178°    2.02
5          C1-C2-N4-C5 179°; C2-N4-C5-C6 -81°; N4-C5-C6-N7 -124°; C6-N7-C8-Cl9 115°   2.26